Conformers of CC[C@@]1(/C=N/O)CC[C@@H](C(=O)O)[C@@H]1NC=O (computed, gas phase, atoms numbered as in the SMILES, hydrogens last, from a machine-learned potential, ±0.1 kcal/mol)

conformer	shape	energy above the lowest (kcal/mol)
1	C1-C2-C3-C4 -165°; C2-C3-C4-N5 -125°; C4-N5-O6-H23 179°; C8-C9-C10-O11 -6°; C9-C10-O12-H29 -3°; hydrogen bond O12-H···O16 1.71 Å; hydrogen bond N14-H···N5 1.96 Å	0.00
2	C1-C2-C3-C4 64°; C2-C3-C4-N5 -131°; C4-N5-O6-H23 180°; C8-C9-C10-O11 21°; C9-C10-O12-H29 -174°; hydrogen bond N14-H···N5 2.26 Å	0.09
3	C1-C2-C3-C4 -58°; C2-C3-C4-N5 -119°; C4-N5-O6-H23 179°; C8-C9-C10-O11 23°; C9-C10-O12-H29 -173°; hydrogen bond N14-H···N5 2.23 Å	0.22
4	C1-C2-C3-C4 -58°; C2-C3-C4-N5 -119°; C4-N5-O6-H23 179°; C8-C9-C10-O11 -130°; C9-C10-O12-H29 177°; hydrogen bond N14-H···N5 2.26 Å	1.01